Effects of one substituent (calculated, gas phase, 298.15 K, ±0.03 eV):

Bond dissociation enthalpy:

| substituent | molecule | product | bond dissociation enthalpy (eV) |
| --- | --- | --- | --- |
| methoxy | COc1cccnc1OP(=O)(O)O | COc1[c]ccnc1OP(=O)(O)O + [H] | 4.908 |
| cyclopropyl | O=P(O)(O)Oc1ncccc1C1CC1 | O=P(O)(O)Oc1ncc[c]c1C1CC1 + [H] | 4.866 |
| fluoro | O=P(O)(O)Oc1ncccc1F | O=P(O)(O)Oc1ncc[c]c1F + [H] | 5.016 |
| chloro | O=P(O)(O)Oc1ncccc1Cl | O=P(O)(O)Oc1ncc[c]c1Cl + [H] | 4.975 |
| bromo | O=P(O)(O)Oc1ncccc1Br | O=P(O)(O)Oc1ncc[c]c1Br + [H] | 4.951 |

Imine formation with methylamine with CN:

| substituent | molecule | product | reaction enthalpy (eV) |
| --- | --- | --- | --- |
| benzyl | COC(=O)CC(=O)Cc1ccccc1 | CN=C(CC(=O)OC)Cc1ccccc1 + O | -0.057 |
| H | COC(=O)CC=O | CN=CCC(=O)OC + O | -0.270 |
| methyl | COC(=O)CC(C)=O | CN=C(C)CC(=O)OC + O | -0.066 |
| chloromethyl | COC(=O)CC(=O)CCl | CN=C(CCl)CC(=O)OC + O | -0.083 |
| carboxymethyl | COC(=O)CC(=O)CC(=O)O | CN=C(CC(=O)O)CC(=O)OC + O | -0.079 |